Reaction enthalpies from bond strengths, computed (gas phase, 298.15 K, bond dissociation enthalpies in kJ/mol, from a machine-learned potential, ±3 kJ/mol):

CN(C)c1ccc2cc(C#N)oc2c1 + O -> N#Cc1cc2ccc(O)cc2o1 + CNC; broken C-N in CN(C)c1ccc2cc(C#N)oc2c1 400, O-H in O 496; formed C-O in N#Cc1cc2ccc(O)cc2o1 467, N-H in CNC 393; ΔH 896 - 860 = 36 kJ/mol

CN(C)c1ccc2cc(C(=O)O)oc2c1 + C -> Cc1cc2ccc(N(C)C)cc2o1 + O=CO; broken C-C in CN(C)c1ccc2cc(C(=O)O)oc2c1 472, C-H in C 438; formed C-C in Cc1cc2ccc(N(C)C)cc2o1 474, C-H in O=CO 412; ΔH 910 - 886 = 24 kJ/mol

CN(C)c1ccc2cc(N)oc2c1 + Br -> Nc1cc2ccc(Br)cc2o1 + CNC; broken C-N in CN(C)c1ccc2cc(N)oc2c1 390, Br-H in Br 365; formed C-Br in Nc1cc2ccc(Br)cc2o1 345, N-H in CNC 393; ΔH 755 - 738 = 17 kJ/mol

CN(C)c1ccc2cc([N+](=O)[O-])oc2c1 + CCl -> C[N+](=O)[O-] + CN(C)c1ccc2cc(Cl)oc2c1; broken N-C in CN(C)c1ccc2cc([N+](=O)[O-])oc2c1 320, C-Cl in CCl 350; formed N-C in C[N+](=O)[O-] 253, C-Cl in CN(C)c1ccc2cc(Cl)oc2c1 425; ΔH 670 - 678 = -8 kJ/mol